Relaxed molecules, computed positions (Å). Atoms in no particular order

H1: at (0.15, -2.43, -0.36)
H2: at (-0.41, 2.45, 1.09)
C3: at (-0.09, -1.38, -0.22)
C4: at (0.69, 0.76, 1.37)
H5: at (-0.80, 0.28, -1.39)
H6: at (0.73, 2.21, -0.05)
H7: at (1.52, 1.14, 1.97)
H8: at (0.23, -0.85, -2.29)
S9: at (1.41, -0.60, 0.43)
H10: at (-0.06, 0.35, 2.06)
C11: at (-0.53, -0.76, -1.53)
H12: at (-0.87, -1.31, 0.53)
Cl13: at (-1.99, -1.61, -2.13)
N14: at (0.04, 1.74, 0.52)

Bonds of each atom but hydrogen, with their lengths:
C3: H1 1.09, S9 1.81, C11 1.51, H12 1.08
C4: H7 1.09, S9 1.80, H10 1.10, N14 1.45
S9: C3 1.81, C4 1.80
C11: C3 1.51, H5 1.08, H8 1.08, Cl13 1.79
Cl13: C11 1.79
N14: H2 1.02, C4 1.45, H6 1.01

SMILES: NCSCCCl

Atoms in the order of the SMILES: N14, C4, S9, C3, C11, Cl13


C1: at (-0.17, 1.38, -2.03)
C2: at (0.00, -0.03, 1.07)
H3: at (1.13, 1.36, 1.99)
O4: at (1.07, -0.97, 1.13)
C5: at (-0.92, -0.28, 2.26)
H6: at (-1.68, 0.48, -0.15)
H7: at (-1.17, -1.20, -0.29)
H8: at (1.65, -1.13, -1.29)
H9: at (-1.80, 0.36, 2.25)
C10: at (0.90, -0.86, -2.02)
H11: at (0.99, 1.57, 0.36)
H12: at (0.38, 1.65, -2.92)
C13: at (-0.81, -0.17, -0.22)
H14: at (-0.85, 2.12, -1.63)
F15: at (-0.26, -0.09, 3.42)
H16: at (0.70, -1.85, 1.25)
C17: at (-0.03, 0.18, -1.46)
F18: at (-1.33, -1.58, 2.25)
H19: at (1.39, -0.50, -2.92)
H20: at (0.34, -1.76, -2.27)
N21: at (0.49, 1.30, 1.20)

Bonds of each atom but hydrogen, with their lengths:
C1: H12 1.08, H14 1.08, C17 1.34
C2: O4 1.43, C5 1.52, C13 1.53, N21 1.42
O4: C2 1.43, H16 0.96
C5: C2 1.52, H9 1.09, F15 1.35, F18 1.36
C10: H8 1.08, C17 1.50, H19 1.09, H20 1.09
C13: C2 1.53, H6 1.09, H7 1.09, C17 1.51
F15: C5 1.35
C17: C1 1.34, C10 1.50, C13 1.51
F18: C5 1.36
N21: C2 1.42, H3 1.02, H11 1.01

Double bond: C1=C17

SMILES: C=C(C)C[C@](N)(O)C(F)F

Atoms in the order of the SMILES: C1, C17, C10, C13, C2, N21, O4, C5, F18, F15


S1: at (-0.75, -1.19, 0.23)
C2: at (-0.18, -2.50, 1.32)
H3: at (1.62, 0.98, 1.75)
N4: at (-0.60, 1.48, -2.07)
H5: at (1.63, 1.57, -0.50)
H6: at (1.65, -0.79, 0.19)
H7: at (-0.75, 0.48, -2.19)
H8: at (-1.40, 1.47, -0.07)
H9: at (0.02, -2.07, 2.31)
C10: at (-0.54, 1.81, -0.65)
H11: at (-0.97, -3.24, 1.38)
O12: at (-0.78, -1.75, -1.14)
H13: at (-0.48, 2.90, -0.55)
H14: at (-1.37, 1.96, -2.52)
C15: at (0.75, -0.22, 0.35)
C16: at (0.71, 1.20, -0.08)
N17: at (0.70, 0.85, 1.35)
H18: at (0.72, -2.94, 0.89)

Bonds of each atom but hydrogen, with their lengths:
S1: C2 1.80, O12 1.48, C15 1.79
C2: S1 1.80, H9 1.10, H11 1.08, H18 1.09
N4: H7 1.02, C10 1.46, H14 1.01
C10: N4 1.46, H8 1.09, H13 1.10, C16 1.50
O12: S1 1.48
C15: S1 1.79, H6 1.08, C16 1.48, N17 1.47
C16: H5 1.08, C10 1.50, C15 1.48, N17 1.47
N17: H3 1.01, C15 1.47, C16 1.47

Double bond: S1=O12

SMILES: C[S@](=O)[C@@H]1N[C@@H]1CN

Atoms in the order of the SMILES: C2, S1, O12, C15, N17, C16, C10, N4


C1: at (2.04, 1.30, -0.67)
H2: at (2.54, 2.21, -0.34)
H3: at (-3.16, -1.69, -0.53)
O4: at (2.58, 0.12, 1.57)
H5: at (-1.52, 0.69, 0.55)
Br6: at (-4.44, 0.38, 0.07)
S7: at (1.44, 0.51, 0.79)
H8: at (1.46, -1.73, -0.02)
C9: at (-1.70, -0.29, 0.16)
H10: at (-0.84, -2.18, -0.42)
C11: at (-2.93, -0.71, -0.14)
O12: at (0.43, 1.35, 1.36)
H13: at (1.20, 1.55, -1.31)
C14: at (-0.58, -1.20, -0.04)
C15: at (0.73, -0.97, 0.17)
H16: at (2.74, 0.65, -1.17)

Bonds of each atom but hydrogen, with their lengths:
C1: H2 1.09, S7 1.77, H13 1.09, H16 1.08
O4: S7 1.44
Br6: C11 1.87
S7: C1 1.77, O4 1.44, O12 1.43, C15 1.75
C9: H5 1.07, C11 1.33, C14 1.46
C11: H3 1.08, Br6 1.87, C9 1.33
O12: S7 1.43
C14: C9 1.46, H10 1.08, C15 1.35
C15: S7 1.75, H8 1.07, C14 1.35

Double bonds: O4=S7, S7=O12, C9=C11, C14=C15

SMILES: CS(=O)(=O)/C=C\C=C\Br

Atoms in the order of the SMILES: C1, S7, O4, O12, C15, C14, C9, C11, Br6


H1: at (-1.38, 1.18, -0.72)
H2: at (3.07, -0.24, -1.71)
H3: at (2.13, -1.33, 1.53)
C4: at (2.36, -0.45, -0.91)
C5: at (2.27, -0.25, 1.43)
H6: at (-2.17, -1.68, 0.16)
H7: at (2.02, 1.84, -1.91)
C8: at (-3.04, -0.05, 1.19)
O9: at (-4.01, -0.86, 1.68)
N10: at (1.09, 0.12, -1.23)
C11: at (1.07, 1.54, -1.48)
H12: at (0.06, -1.52, -0.50)
H13: at (-4.37, -0.40, 2.45)
H14: at (0.92, 2.12, -0.56)
H15: at (0.27, 1.79, -2.17)
H16: at (1.30, 0.24, 1.47)
C17: at (-0.05, -0.47, -0.73)
O18: at (2.98, 0.07, 0.25)
H19: at (2.88, 0.10, 2.26)
C20: at (-1.24, 0.12, -0.54)
H21: at (2.23, -1.54, -0.81)
C22: at (-2.43, -0.64, -0.05)
H23: at (-3.23, -0.68, -0.80)
O24: at (-2.76, 1.00, 1.70)

Bonds of each atom but hydrogen, with their lengths:
C4: H2 1.09, N10 1.43, O18 1.41, H21 1.10
C5: H3 1.09, H16 1.09, O18 1.41, H19 1.09
C8: O9 1.36, C22 1.50, O24 1.20
O9: C8 1.36, H13 0.97
N10: C4 1.43, C11 1.44, C17 1.38
C11: H7 1.09, N10 1.44, H14 1.10, H15 1.09
C17: N10 1.38, H12 1.08, C20 1.34
O18: C4 1.41, C5 1.41
C20: H1 1.08, C17 1.34, C22 1.49
C22: H6 1.09, C8 1.50, C20 1.49, H23 1.10
O24: C8 1.20

Double bonds: C8=O24, C17=C20

SMILES: COCN(C)/C=C/CC(=O)O

Atoms in the order of the SMILES: C5, O18, C4, N10, C11, C17, C20, C22, C8, O24, O9


H1: at (1.57, 2.74, -1.28)
H2: at (2.05, -0.11, -1.19)
H3: at (0.83, 2.09, 3.54)
H4: at (-1.99, 0.83, -0.10)
C5: at (-1.05, -3.55, -1.30)
H6: at (-0.62, 3.15, -0.35)
Si7: at (0.59, 2.31, -0.26)
C8: at (-1.24, 0.12, -0.41)
C9: at (0.67, -1.73, -1.24)
F10: at (-2.08, -3.93, -0.55)
H11: at (2.23, 1.82, 1.48)
H12: at (-2.63, -1.52, -0.46)
H13: at (1.40, -2.46, -1.56)
C14: at (1.33, 2.44, 1.45)
C15: at (-0.65, -2.13, -1.03)
H16: at (-0.52, 2.65, 2.57)
C17: at (0.08, 0.54, -0.61)
C18: at (0.37, 2.02, 2.56)
H19: at (1.66, 3.47, 1.61)
H20: at (0.04, 0.99, 2.43)
F21: at (-0.05, -4.40, -1.07)
C22: at (1.02, -0.41, -1.03)
C23: at (-1.61, -1.21, -0.62)
F24: at (-1.42, -3.72, -2.58)

Bonds of each atom but hydrogen, with their lengths:
C5: F10 1.33, C15 1.50, F21 1.33, F24 1.34
Si7: H1 1.48, H6 1.48, C14 1.87, C17 1.87
C8: H4 1.08, C17 1.40, C23 1.40
C9: H13 1.08, C15 1.40, C22 1.38
F10: C5 1.33
C14: Si7 1.87, H11 1.09, C18 1.53, H19 1.09
C15: C5 1.50, C9 1.40, C23 1.39
C17: Si7 1.87, C8 1.40, C22 1.40
C18: H3 1.08, C14 1.53, H16 1.09, H20 1.09
F21: C5 1.33
C22: H2 1.08, C9 1.38, C17 1.40
C23: C8 1.40, H12 1.08, C15 1.39
F24: C5 1.34

Aromatic bonds: C8:C17, C8:C23, C9:C15, C9:C22, C15:C23, C17:C22

SMILES: CC[SiH2]c1ccc(C(F)(F)F)cc1

Atoms in the order of the SMILES: C18, C14, Si7, C17, C22, C9, C15, C5, F24, F10, F21, C23, C8


C1: at (-0.87, -1.04, -0.42)
H2: at (2.79, 0.34, -1.07)
H3: at (-0.96, 0.78, 1.84)
H4: at (2.25, 0.92, -2.70)
C5: at (0.52, -0.45, -0.37)
S6: at (-1.55, -1.46, 1.18)
Br7: at (1.85, 2.62, -0.94)
H8: at (-0.84, -1.96, -1.01)
H9: at (0.94, -0.93, 1.38)
C10: at (2.01, 0.81, -1.65)
H11: at (-2.30, 0.11, 2.78)
O12: at (0.81, 0.13, -1.57)
C13: at (-1.88, 0.20, 1.78)
H14: at (-2.59, 0.71, 1.14)
H15: at (-1.53, -0.35, -0.94)
N16: at (1.35, -0.44, 0.58)

Bonds of each atom but hydrogen, with their lengths:
C1: C5 1.51, S6 1.79, H8 1.09, H15 1.09
C5: C1 1.51, O12 1.36, N16 1.26
S6: C1 1.79, C13 1.80
Br7: C10 1.95
C10: H2 1.08, H4 1.08, Br7 1.95, O12 1.38
O12: C5 1.36, C10 1.38
C13: H3 1.09, S6 1.80, H11 1.09, H14 1.08
N16: C5 1.26, H9 1.02

Double bond: C5=N16

SMILES: CSCC(=N)OCBr

Atoms in the order of the SMILES: C13, S6, C1, C5, N16, O12, C10, Br7


H1: at (-0.68, 0.19, -2.01)
C2: at (0.73, 1.51, 3.44)
C3: at (-0.87, -0.98, -0.23)
H4: at (0.59, 0.49, 3.80)
F5: at (1.47, -2.47, -3.79)
C6: at (-0.59, 1.09, 1.36)
C7: at (-0.82, -0.84, -1.71)
H8: at (1.68, 1.88, 3.84)
F9: at (-0.68, -2.49, -3.97)
C10: at (0.37, -1.80, -3.50)
F11: at (0.39, -0.64, -4.17)
C12: at (0.72, 1.55, 1.92)
O13: at (0.31, -1.62, -2.17)
H14: at (1.52, 0.93, 1.52)
H15: at (-1.02, -1.97, 0.18)
C16: at (-0.74, 0.05, 0.57)
H17: at (-1.72, -1.24, -2.17)
H18: at (-1.48, 1.64, 1.65)
H19: at (0.91, 2.57, 1.58)
H20: at (-0.07, 2.13, 3.85)

Bonds of each atom but hydrogen, with their lengths:
C2: H4 1.09, H8 1.10, C12 1.52, H20 1.09
C3: C7 1.49, H15 1.08, C16 1.31
F5: C10 1.32
C6: C12 1.50, C16 1.31, H18 1.09
C7: H1 1.08, C3 1.49, O13 1.45, H17 1.09
F9: C10 1.34
C10: F5 1.32, F9 1.34, F11 1.34, O13 1.34
F11: C10 1.34
C12: C2 1.52, C6 1.50, H14 1.09, H19 1.09
O13: C7 1.45, C10 1.34
C16: C3 1.31, C6 1.31

Double bonds: C3=C16, C6=C16

SMILES: CCC=C=CCOC(F)(F)F

Atoms in the order of the SMILES: C2, C12, C6, C16, C3, C7, O13, C10, F11, F9, F5